**Geometry, calculated (gas phase, Å, at the energy minimum)**

C=C(/C=C\Br)c1ccc([N+](=O)[O-])cc1, C10H8BrNO2

Rotational constants (GHz): 1.705, 0.172, 0.164

22
C=C(/C=C\Br)c1ccc([N+](=O)[O-])cc1
C 2.4922 -0.0086 -1.1719
C 1.4043 -0.6579 -0.7352
C 1.3218 -2.1286 -0.7240
C 2.2123 -3.0076 -0.2636
Br 3.8520 -2.5824 0.5527
C 0.2082 0.0670 -0.2484
C -0.5597 -0.4720 0.7884
C -1.6671 0.2025 1.2823
C -2.0043 1.4211 0.7170
N -3.1733 2.1426 1.2327
O -3.4498 3.2155 0.7165
O -3.7978 1.6276 2.1485
C -1.2764 1.9803 -0.3227
C -0.1721 1.2938 -0.8027
H 3.3498 -0.5462 -1.5462
H 2.5449 1.0706 -1.1483
H 0.4036 -2.5597 -1.1106
H 2.0405 -4.0711 -0.3077
H -0.2748 -1.4191 1.2251
H -2.2606 -0.1952 2.0899
H -1.5850 2.9243 -0.7429
H 0.3912 1.7031 -1.6290

C=C(/C=C\C#CC)B(O)O, C7H9BO2

Rotational constants (GHz): 2.007, 0.854, 0.613

19
C=C(/C=C\C#CC)B(O)O
C -1.3942 1.5013 -2.3881
C -0.8100 0.7273 -1.4483
C -1.6943 -0.2480 -0.7985
C -1.5616 -1.0059 0.3098
C -0.4713 -1.0639 1.2221
C 0.4064 -1.1610 2.0514
C 1.4905 -1.2312 3.0252
B 0.7479 0.9287 -1.2663
O 1.3199 1.9053 -2.0327
O 1.5767 0.2049 -0.4726
H -2.4470 1.4006 -2.6258
H -0.8289 2.2458 -2.9280
H -2.6499 -0.3606 -1.3003
H -2.3972 -1.6446 0.5668
H 1.3511 -0.4856 3.8058
H 1.5273 -2.2140 3.4903
H 2.4479 -1.0430 2.5422
H 2.2655 1.9438 -1.8762
H 1.1210 -0.3998 0.1234